Bonds broken and formed (calculated, isolated molecules, 298.15 K, bond dissociation enthalpies in kJ/mol, machine-learned potential, ±1.9 kJ/mol):

C=CCC1=CC(Cl)C1 + Br -> C=CBr + CC1=CC(Cl)C1: ΔH 22.9 kJ/mol
  broken: C-C in C=CCC1=CC(Cl)C1 359.3, Br-H in Br 364.7
  formed: C-Br in C=CBr 333.9, C-H in CC1=CC(Cl)C1 367.2

C=CCNCCN + [H][H] -> N + C=CCNCC: ΔH -78.4 kJ/mol
  broken: N-C in C=CCNCCN 360.1, H-H in [H][H] 435.4
  formed: N-H in N 448.6, C-H in C=CCNCC 425.3